# Computed bond strengths (gas phase, 298.15 K, ±0.02 eV)

## COCSCC(N)=O

bond	radicals formed	bond dissociation enthalpy (eV)
N-H	COCSCC([NH])=O + hydrogen atom, [H]	4.911
C-N	COCSC[C]=O + amino radical, [NH2]	4.324
C-H	[CH2]OCSCC(N)=O + hydrogen atom, [H]	4.225
C-H	CO[CH]SCC(N)=O + hydrogen atom, [H]	4.056
C-H	COCS[CH]C(N)=O + hydrogen atom, [H]	3.900
C-O	methyl radical, [CH3] + NC(=O)CSC[O]	3.573
C-C	[CH2]SCOC + N[C]=O	3.521
C-O	methoxy radical, C[O] + [CH2]SCC(N)=O	3.471
C-S	[CH2]OC + NC(=O)C[S]	3.135
C-S	COC[S] + [CH2]C(N)=O	3.105

## O=C(CO)C1CO1

bond	radicals formed	bond dissociation enthalpy (eV)
O-H	[O]CC(=O)C1CO1 + hydrogen atom, [H]	4.727
C-H	O=C(CO)C1[CH]O1 + hydrogen atom, [H]	4.525
C-H	O=C(CO)[C]1CO1 + hydrogen atom, [H]	4.258
C-C	O=[C]CO + [CH]1CO1	3.947
C-O	[CH2]C(=O)C1CO1 + hydroxyl radical, [OH]	3.854
C-C	O=[C]C1CO1 + [CH2]O	3.643
C-H	O=C([CH]O)C1CO1 + hydrogen atom, [H]	3.471

## CC(=O)NCNC(=O)c1cccc(C(F)(F)F)c1

bond	radicals formed	bond dissociation enthalpy (eV)
C-F	CC(=O)NCNC(=O)c1cccc([C](F)F)c1 + fluorine atom, [F]	5.168
C-H	CC(=O)NCNC(=O)c1cc[c]c(C(F)(F)F)c1 + hydrogen atom, [H]	4.959
C-H	CC(=O)NCNC(=O)c1c[c]cc(C(F)(F)F)c1 + hydrogen atom, [H]	4.920
C-H	CC(=O)NCNC(=O)c1[c]c(C(F)(F)F)ccc1 + hydrogen atom, [H]	4.894
C-H	CC(=O)NCNC(=O)c1[c]ccc(C(F)(F)F)c1 + hydrogen atom, [H]	4.852
C-C	CC(=O)NCNC(=O)c1c[c]ccc1 + F[C](F)F	4.775
N-H	CC(=O)[N]CNC(=O)c1cccc(C(F)(F)F)c1 + hydrogen atom, [H]	4.773
N-H	CC(=O)NC[N]C(=O)c1cccc(C(F)(F)F)c1 + hydrogen atom, [H]	4.759
C-C	CC(=O)NCN[C]=O + FC(F)(F)c1c[c]ccc1	4.442
C-N	CC(=O)NC[NH] + O=[C]c1cccc(C(F)(F)F)c1	4.330
C-N	acetyl radical, C[C]=O + [NH]CNC(=O)c1cccc(C(F)(F)F)c1	4.296
C-H	[CH2]C(=O)NCNC(=O)c1cccc(C(F)(F)F)c1 + hydrogen atom, [H]	4.263
C-N	CC([NH])=O + [CH2]NC(=O)c1cccc(C(F)(F)F)c1	4.053
C-N	[CH2]NC(C)=O + [NH]C(=O)c1cccc(C(F)(F)F)c1	4.040
C-H	CC(=O)N[CH]NC(=O)c1cccc(C(F)(F)F)c1 + hydrogen atom, [H]	3.980
C-C	methyl radical, [CH3] + O=[C]NCNC(=O)c1cccc(C(F)(F)F)c1	3.894